## Calculated geometry and vibrations (isolated molecules, Å, at the energy minimum)

### CCS(=O)(=O)NCC(C)=O, C5H11NO3S

Harmonic vibrations (cm^-1): 27, 44, 82, 105, 124, 180, 227, 234, 246, 310, 352, 398, 456, 462, 499, 530, 575, 618, 739, 774, 825, 828, 912, 979, 999, 1068, 1088, 1094, 1153, 1187, 1217, 1258, 1271, 1320, 1371, 1394, 1403, 1420, 1458, 1462, 1470, 1483, 1487, 1506, 1519, 1781, 3036, 3046, 3056, 3065, 3102, 3116, 3119, 3134, 3151, 3168, 3574
Zero-point energy: 106.5 kcal/mol
Entropy at 298.15 K (vibrations below 60 cm^-1 counted as 60): 449.0 J/(mol K)
Rotational constants (GHz): 1.886, 0.811, 0.676

21
CCS(=O)(=O)NCC(C)=O
H -0.00 -1.30 -1.02
H -0.30 0.81 -3.24
C -0.85 0.02 1.53
C -1.19 -0.80 2.74
H -1.39 -0.56 -3.00
H 0.95 -1.26 -2.50
H 0.19 1.84 -0.12
H 0.80 1.13 2.28
H -1.31 0.70 -1.78
H -0.93 -0.26 3.65
N 0.90 1.19 0.19
O 2.58 -0.47 -0.46
C 0.38 -0.65 -1.80
O -1.67 0.33 0.69
C 0.59 0.48 1.42
C -0.72 0.14 -2.50
H -2.25 -1.04 2.74
S 1.61 0.39 -1.05
H -0.61 -1.72 2.74
H 1.27 -0.37 1.51
O 1.96 1.40 -2.00

### NC(=O)/C=C\C=C/C(F)(F)F, C6H6F3NO

Harmonic vibrations (cm^-1): 29, 39, 53, 106, 162, 201, 236, 295, 322, 339, 468, 478, 536, 551, 569, 596, 691, 711, 786, 790, 829, 835, 869, 1001, 1032, 1058, 1098, 1174, 1184, 1242, 1287, 1298, 1328, 1405, 1491, 1628, 1647, 1700, 1754, 3166, 3192, 3214, 3230, 3611, 3752
Zero-point energy: 74.3 kcal/mol
Entropy at 298.15 K (vibrations below 60 cm^-1 counted as 60): 438.4 J/(mol K)
Rotational constants (GHz): 3.295, 0.432, 0.409

17
NC(=O)/C=C\C=C/C(F)(F)F
H 0.44 0.49 1.41
C 0.40 2.97 0.46
H -0.25 2.68 -1.60
H 0.06 -3.90 0.68
C 0.12 -0.02 0.52
C 0.02 -1.36 0.59
F 0.45 4.26 0.11
H -0.55 -4.26 -0.90
F 1.62 2.64 0.91
H 0.26 -1.83 1.53
N -0.34 -3.58 -0.18
O -0.77 -1.90 -1.62
C -0.40 -2.27 -0.51
C -0.15 0.79 -0.66
H -0.47 0.27 -1.55
F -0.43 2.88 1.51
C -0.03 2.13 -0.70

### CCCOC(=O)COc1ccccc1, C11H14O3

Harmonic vibrations (cm^-1): 41, 45, 62, 78, 99, 137, 178, 225, 256, 266, 297, 366, 403, 420, 463, 512, 522, 582, 611, 625, 701, 715, 766, 777, 802, 838, 854, 890, 904, 941, 980, 991, 998, 1014, 1043, 1052, 1090, 1105, 1114, 1128, 1171, 1190, 1199, 1245, 1293, 1295, 1311, 1334, 1335, 1363, 1384, 1391, 1417, 1429, 1487, 1490, 1496, 1498, 1508, 1513, 1535, 1638, 1652, 1790, 3039, 3042, 3065, 3076, 3089, 3114, 3124, 3130, 3142, 3184, 3192, 3204, 3209, 3214
Zero-point energy: 146.8 kcal/mol
Entropy at 298.15 K (vibrations below 60 cm^-1 counted as 60): 482.6 J/(mol K)
Rotational constants (GHz): 0.978, 0.574, 0.453

28
CCCOC(=O)COc1ccccc1
H -0.98 1.81 2.37
C -1.68 -0.62 -1.73
H -0.81 1.09 0.77
H 3.46 -0.87 -0.74
H 0.79 2.30 -2.21
H -0.94 -0.48 3.41
C -2.16 0.61 -2.16
H 1.25 0.72 3.04
C 1.85 -1.22 0.60
H -3.21 0.75 -2.35
C 0.96 -0.19 2.52
O 1.56 -0.07 1.22
C 0.56 0.26 -1.65
C -0.32 -0.81 -1.47
C 0.08 1.49 -2.09
H -1.63 2.63 -2.67
H 2.16 -1.88 -1.39
C -1.18 0.92 1.78
H -2.36 -1.45 -1.59
H 1.40 -1.05 3.03
C -0.54 -0.31 2.40
O 1.74 -2.32 1.08
H -0.78 -1.21 1.82
O 1.90 0.19 -1.42
C 2.38 -0.98 -0.81
H 0.02 -1.78 -1.14
C -1.27 1.66 -2.34
H -2.26 0.80 1.71

### CC(=O)OCC(=O)OC(=O)CCc1ccccc1, C13H14O5

Harmonic vibrations (cm^-1): 28, 32, 47, 60, 75, 84, 89, 98, 127, 151, 161, 203, 243, 290, 332, 357, 376, 411, 430, 482, 497, 534, 572, 588, 610, 626, 628, 688, 712, 740, 765, 774, 794, 862, 865, 914, 940, 975, 985, 990, 1006, 1016, 1019, 1034, 1050, 1056, 1072, 1091, 1105, 1123, 1172, 1200, 1204, 1227, 1238, 1248, 1296, 1308, 1333, 1363, 1370, 1389, 1402, 1413, 1472, 1473, 1480, 1485, 1488, 1494, 1533, 1631, 1654, 1796, 1822, 1856, 3059, 3060, 3073, 3095, 3112, 3134, 3142, 3157, 3170, 3178, 3182, 3186, 3195, 3204
Zero-point energy: 158.7 kcal/mol
Entropy at 298.15 K (vibrations below 60 cm^-1 counted as 60): 564.2 J/(mol K)
Rotational constants (GHz): 0.594, 0.372, 0.280

32
CC(=O)OCC(=O)OC(=O)CCc1ccccc1
H -1.88 0.71 -0.06
O -1.08 -0.42 2.87
H 2.28 2.10 -2.03
H -2.58 -2.66 -1.81
H -0.90 2.18 2.44
H -1.32 2.95 0.92
C -1.87 0.89 1.01
H 1.78 -1.34 -0.92
O -1.39 -1.53 0.97
O -3.50 -1.36 0.20
C -0.15 -1.65 -1.68
C 2.06 1.86 -1.00
C 3.04 1.32 -0.17
H 1.60 -0.93 -2.63
O -0.89 -0.72 -1.89
C 1.46 1.25 1.65
H 0.02 2.51 -1.14
C 1.33 -1.65 -1.87
H -2.20 -3.83 -0.52
H -2.89 1.12 1.32
C -1.45 -0.36 1.74
C 2.74 1.01 1.15
C -0.92 2.04 1.35
C 0.47 1.80 0.83
C -2.40 -1.81 0.11
H 4.04 1.14 -0.56
C 0.78 2.09 -0.50
C -1.99 -2.84 -0.91
H 1.23 1.01 2.68
H 1.69 -2.65 -2.12
O -0.60 -2.83 -1.20
H 3.50 0.59 1.79

### OC[C@@H]1CC[C@H](c2ccc(Cl)cc2)CC1, C13H17ClO

Harmonic vibrations (cm^-1): 31, 42, 63, 95, 153, 178, 198, 216, 258, 280, 292, 344, 364, 371, 415, 427, 455, 486, 511, 536, 614, 642, 710, 732, 795, 803, 815, 839, 840, 888, 919, 949, 961, 968, 978, 982, 1026, 1034, 1063, 1083, 1097, 1110, 1115, 1121, 1131, 1179, 1190, 1198, 1213, 1233, 1268, 1297, 1306, 1321, 1327, 1336, 1352, 1370, 1379, 1387, 1388, 1398, 1409, 1430, 1443, 1485, 1492, 1495, 1505, 1521, 1531, 1620, 1646, 2997, 3005, 3009, 3023, 3029, 3031, 3036, 3066, 3078, 3080, 3092, 3105, 3175, 3178, 3210, 3211, 3839
Zero-point energy: 172.7 kcal/mol
Entropy at 298.15 K (vibrations below 60 cm^-1 counted as 60): 493.4 J/(mol K)
Rotational constants (GHz): 1.534, 0.201, 0.193

32
OC[C@@H]1CC[C@H](c2ccc(Cl)cc2)CC1
H -2.59 -0.75 3.52
H 3.78 -0.94 0.04
C -3.96 -0.51 1.89
H 2.52 -0.15 0.99
H 4.67 1.20 -0.19
C -2.70 -0.56 2.46
O 4.03 1.07 0.51
Cl -5.36 -0.76 2.89
H -0.29 2.18 -0.15
H -0.60 -0.41 2.11
H 2.13 2.33 -0.71
H -5.12 -0.24 0.11
C -4.13 -0.27 0.54
C -1.71 -0.13 0.29
C 1.59 -0.98 -1.54
H 0.70 -1.43 0.38
C 2.42 0.24 -1.15
H -0.86 0.27 -1.60
C -0.50 0.08 -0.58
H -0.22 -2.03 -0.98
C 0.38 -1.18 -0.63
C -1.59 -0.37 1.66
H 1.24 -0.85 -2.57
H 0.66 1.14 0.88
C 0.33 1.28 -0.15
C 1.54 1.49 -1.06
C 3.19 -0.01 0.14
C -3.00 -0.08 -0.25
H 2.21 -1.88 -1.54
H -3.12 0.11 -1.31
H 1.18 1.73 -2.07
H 3.17 0.40 -1.93

### OC[C@@H]1CC[C@@H](c2ccc(Cl)cc2)CC1, C13H17ClO

Harmonic vibrations (cm^-1): 30, 43, 59, 108, 143, 165, 195, 225, 235, 236, 269, 335, 364, 388, 415, 425, 456, 475, 490, 538, 556, 642, 711, 733, 791, 802, 837, 840, 844, 899, 914, 955, 963, 980, 981, 1001, 1034, 1046, 1070, 1078, 1106, 1118, 1121, 1123, 1146, 1175, 1198, 1218, 1235, 1247, 1264, 1274, 1294, 1309, 1322, 1327, 1335, 1346, 1356, 1375, 1391, 1399, 1411, 1443, 1458, 1485, 1490, 1495, 1505, 1524, 1531, 1620, 1646, 2989, 3001, 3005, 3007, 3016, 3022, 3027, 3035, 3065, 3074, 3078, 3101, 3176, 3181, 3210, 3211, 3862
Zero-point energy: 172.4 kcal/mol
Entropy at 298.15 K (vibrations below 60 cm^-1 counted as 60): 496.3 J/(mol K)
Rotational constants (GHz): 2.149, 0.175, 0.174

32
OC[C@@H]1CC[C@@H](c2ccc(Cl)cc2)CC1
C 1.13 0.15 -1.51
C -1.79 0.93 0.91
O -2.33 -1.21 3.92
H 0.22 1.64 0.62
C 3.41 0.91 -1.84
H 0.14 -0.54 -3.28
H -3.11 -1.40 4.44
C 1.05 -0.14 -2.87
C -1.48 -0.10 1.99
H -3.08 0.60 3.24
H -2.61 0.56 0.29
H -1.75 -1.83 0.77
H -0.71 -2.10 2.15
H -2.13 1.87 1.36
H 2.07 -0.13 -4.78
C -0.95 -1.39 1.37
C -0.05 -0.10 -0.61
H 4.33 1.31 -1.45
H -3.49 -0.80 2.24
Cl 4.66 0.90 -4.24
H 2.41 0.90 0.04
H -0.82 1.91 -0.76
C 0.26 -1.13 0.49
C -0.57 1.19 0.02
H -0.70 0.31 2.65
H 1.08 -0.75 1.10
C -2.70 -0.35 2.85
H -0.86 -0.52 -1.22
C 3.30 0.61 -3.19
H 0.61 -2.06 0.03
C 2.13 0.09 -3.72
C 2.32 0.67 -1.01